Conformers of N#C[C@@H](O)Cc1ccc([N+](=O)[O-])cc1, computed (isolated molecules, atoms numbered as in the SMILES, hydrogens last, from a machine-learned potential, ±0.4 kJ/mol)

conformer: shape | ΔE (kJ/mol)
1: C2-C3-O4-H16 63°; C2-C3-C5-C6 -66°; C3-C5-C6-C7 87°; C8-C9-N10-O11 0° | 0.0
2: C2-C3-O4-H16 -56°; C2-C3-C5-C6 62°; C3-C5-C6-C7 85°; C8-C9-N10-O11 179° | 3.0
3: C2-C3-O4-H16 -54°; C2-C3-C5-C6 -59°; C3-C5-C6-C7 93°; C8-C9-N10-O11 -1° | 3.3
4: C2-C3-O4-H16 -63°; C2-C3-C5-C6 173°; C3-C5-C6-C7 85°; C8-C9-N10-O11 -1° | 3.8